## Calculated bond lengths and angles (gas phase, atoms numbered as in the SMILES, hydrogens last)

### CC#C/C(=C/c1nncc(Br)n1)B(O)O

bond: length (Å)
C1-C2: 1.457
C2#C3: 1.209
C3-C4: 1.429
C4=C5: 1.361
C5-C6: 1.459
C6:N7: 1.334
N7:N8: 1.330
N8:C9: 1.319
C9:C10: 1.402
C10-Br11: 1.879
C10:N12: 1.301
C4-B13: 1.599
B13-O14: 1.362
B13-O15: 1.344
N12:C6: 1.358

angle: value (degrees)
C1-C2-C3: 179.7
C2-C3-C4: 178.7
C3-C4-C5: 114.9
C3-C4-B13: 114.3
C5-C4-B13: 130.8
C4-C5-C6: 131.2
C5-C6-N7: 122.0
C5-C6-N12: 114.3
N7-C6-N12: 123.7
C6-N7-N8: 120.0
N7-N8-C9: 118.8
N8-C9-C10: 119.9
C9-C10-Br11: 119.2
C9-C10-N12: 122.1

### CC#C/C(=C\c1nncc(Br)n1)B(O)O

bond: length (Å)
C1-C2: 1.458
C2#C3: 1.212
C3-C4: 1.425
C4=C5: 1.352
C5-C6: 1.458
C6:N7: 1.339
N7:N8: 1.329
N8:C9: 1.325
C9:C10: 1.398
C10-Br11: 1.886
C10:N12: 1.301
C4-B13: 1.578
B13-O14: 1.357
B13-O15: 1.358
N12:C6: 1.350

angle: value (degrees)
C1-C2-C3: 174.1
C2-C3-C4: 171.5
C3-C4-C5: 125.3
C3-C4-B13: 115.6
C5-C4-B13: 119.1
C4-C5-C6: 127.5
C5-C6-N7: 115.0
C5-C6-N12: 120.0
N7-C6-N12: 125.0
C6-N7-N8: 118.7
N7-N8-C9: 119.1
N8-C9-C10: 120.0
C9-C10-Br11: 119.5
C9-C10-N12: 122.1